Bond lengths and angles, computed (isolated molecules, atoms numbered as in the SMILES, hydrogens last)

O=Cc1cccc(C(F)(F)F)c1

| bond | length (Å) |
| --- | --- |
| O1=C2 | 1.209 |
| C2-C3 | 1.481 |
| C3:C4 | 1.395 |
| C4:C5 | 1.386 |
| C5:C6 | 1.393 |
| C6:C7 | 1.390 |
| C7-C8 | 1.500 |
| C8-F9 | 1.337 |
| C8-F10 | 1.340 |
| C8-F11 | 1.336 |
| C7:C12 | 1.390 |
| C12:C3 | 1.390 |
| C2-H13 | 1.104 |
| C4-H14 | 1.081 |
| C5-H15 | 1.080 |
| C6-H16 | 1.080 |
| C12-H17 | 1.082 |

| angle | value (degrees) |
| --- | --- |
| O1-C2-C3 | 124.0 |
| C2-C3-C4 | 120.5 |
| C2-C3-C12 | 119.2 |
| C4-C3-C12 | 120.3 |
| C3-C4-C5 | 119.8 |
| C4-C5-C6 | 120.1 |
| C5-C6-C7 | 119.9 |
| C6-C7-C8 | 119.9 |
| C6-C7-C12 | 120.3 |
| C8-C7-C12 | 119.7 |
| C7-C8-F9 | 111.8 |
| C7-C8-F10 | 111.5 |
| C7-C8-F11 | 111.9 |
| F9-C8-F10 | 106.9 |

O=Cc1cccc(O)c1

| bond | length (Å) |
| --- | --- |
| O1=C2 | 1.210 |
| C2-C3 | 1.478 |
| C3:C4 | 1.390 |
| C4:C5 | 1.393 |
| C5:C6 | 1.386 |
| C6:C7 | 1.397 |
| C7-O8 | 1.361 |
| C7:C9 | 1.385 |
| C9:C3 | 1.395 |
| C2-H10 | 1.104 |
| C4-H11 | 1.082 |
| C5-H12 | 1.080 |
| C6-H13 | 1.080 |
| O8-H14 | 0.960 |
| C9-H15 | 1.083 |

| angle | value (degrees) |
| --- | --- |
| O1-C2-C3 | 124.3 |
| C2-C3-C4 | 119.4 |
| C2-C3-C9 | 119.8 |
| C4-C3-C9 | 120.8 |
| C3-C4-C5 | 119.4 |
| C4-C5-C6 | 120.3 |
| C5-C6-C7 | 119.9 |
| C6-C7-O8 | 116.9 |
| C6-C7-C9 | 120.3 |
| O8-C7-C9 | 122.8 |
| C7-C9-C3 | 119.3 |

OCc1cccc(O)c1

| bond | length (Å) |
| --- | --- |
| O1-C2 | 1.419 |
| C2-C3 | 1.506 |
| C3:C4 | 1.390 |
| C4:C5 | 1.393 |
| C5:C6 | 1.386 |
| C6:C7 | 1.393 |
| C7-O8 | 1.364 |
| C7:C9 | 1.388 |
| C9:C3 | 1.395 |
| O1-H10 | 0.960 |
| C2-H11 | 1.089 |
| C2-H12 | 1.093 |
| C4-H13 | 1.082 |
| C5-H14 | 1.081 |
| C6-H15 | 1.080 |
| O8-H16 | 0.959 |
| C9-H17 | 1.084 |

| angle | value (degrees) |
| --- | --- |
| O1-C2-C3 | 113.1 |
| C2-C3-C4 | 120.8 |
| C2-C3-C9 | 119.6 |
| C4-C3-C9 | 119.6 |
| C3-C4-C5 | 119.9 |
| C4-C5-C6 | 120.7 |
| C5-C6-C7 | 119.2 |
| C6-C7-O8 | 117.2 |
| C6-C7-C9 | 120.5 |
| O8-C7-C9 | 122.3 |
| C7-C9-C3 | 120.1 |

Oc1cccc(-c2ccccc2)c1

| bond | length (Å) |
| --- | --- |
| O1-C2 | 1.364 |
| C2:C3 | 1.391 |
| C3:C4 | 1.387 |
| C4:C5 | 1.390 |
| C5:C6 | 1.395 |
| C6-C7 | 1.479 |
| C7:C8 | 1.397 |
| C8:C9 | 1.389 |
| C9:C10 | 1.390 |
| C10:C11 | 1.391 |
| C11:C12 | 1.389 |
| C6:C13 | 1.397 |
| C13:C2 | 1.389 |
| C12:C7 | 1.397 |
| O1-H14 | 0.959 |
| C3-H15 | 1.080 |
| C4-H16 | 1.081 |
| C5-H17 | 1.081 |
| C8-H18 | 1.082 |
| C9-H19 | 1.081 |
| C10-H20 | 1.081 |
| C11-H21 | 1.081 |
| C12-H22 | 1.082 |
| C13-H23 | 1.084 |

| angle | value (degrees) |
| --- | --- |
| O1-C2-C3 | 117.3 |
| O1-C2-C13 | 122.2 |
| C3-C2-C13 | 120.5 |
| C2-C3-C4 | 119.0 |
| C3-C4-C5 | 120.9 |
| C4-C5-C6 | 120.1 |
| C5-C6-C7 | 120.9 |
| C5-C6-C13 | 119.0 |
| C7-C6-C13 | 120.2 |
| C6-C7-C8 | 120.8 |
| C6-C7-C12 | 120.7 |
| C8-C7-C12 | 118.6 |
| C7-C8-C9 | 120.8 |
| C8-C9-C10 | 120.2 |

Brc1cc(Cc2ccccc2)cc(C2CC2)c1

| bond | length (Å) |
| --- | --- |
| Br1-C2 | 1.892 |
| C2:C3 | 1.390 |
| C3:C4 | 1.390 |
| C4-C5 | 1.510 |
| C5-C6 | 1.510 |
| C6:C7 | 1.392 |
| C7:C8 | 1.393 |
| C8:C9 | 1.388 |
| C9:C10 | 1.393 |
| C10:C11 | 1.388 |
| C4:C12 | 1.396 |
| C12:C13 | 1.392 |
| C13-C14 | 1.483 |
| C14-C15 | 1.509 |
| C15-C16 | 1.496 |
| C13:C17 | 1.400 |
| C17:C2 | 1.383 |
| C11:C6 | 1.396 |
| C16-C14 | 1.509 |
| C3-H18 | 1.081 |
| C5-H19 | 1.091 |
| C5-H20 | 1.091 |
| C7-H21 | 1.083 |
| C8-H22 | 1.081 |
| C9-H23 | 1.081 |
| C10-H24 | 1.081 |
| C11-H25 | 1.083 |
| C12-H26 | 1.084 |
| C14-H27 | 1.081 |
| C15-H28 | 1.079 |
| C15-H29 | 1.080 |
| C16-H30 | 1.079 |
| C16-H31 | 1.080 |
| C17-H32 | 1.081 |

| angle | value (degrees) |
| --- | --- |
| Br1-C2-C3 | 118.9 |
| Br1-C2-C17 | 119.0 |
| C3-C2-C17 | 122.0 |
| C2-C3-C4 | 119.0 |
| C3-C4-C5 | 120.6 |
| C3-C4-C12 | 119.3 |
| C5-C4-C12 | 120.1 |
| C4-C5-C6 | 112.4 |
| C5-C6-C7 | 121.1 |
| C5-C6-C11 | 120.1 |
| C7-C6-C11 | 118.8 |
| C6-C7-C8 | 120.7 |
| C7-C8-C9 | 120.1 |
| C8-C9-C10 | 119.6 |

C#Cc1cc(Br)cc(C(C)C)c1

| bond | length (Å) |
| --- | --- |
| C1#C2 | 1.207 |
| C2-C3 | 1.431 |
| C3:C4 | 1.396 |
| C4:C5 | 1.386 |
| C5-Br6 | 1.890 |
| C5:C7 | 1.386 |
| C7:C8 | 1.397 |
| C8-C9 | 1.511 |
| C9-C10 | 1.528 |
| C9-C11 | 1.527 |
| C8:C12 | 1.390 |
| C12:C3 | 1.399 |
| C1-H13 | 1.062 |
| C4-H14 | 1.079 |
| C7-H15 | 1.081 |
| C9-H16 | 1.092 |
| C10-H17 | 1.089 |
| C10-H18 | 1.090 |
| C10-H19 | 1.091 |
| C11-H20 | 1.091 |
| C11-H21 | 1.090 |
| C11-H22 | 1.089 |
| C12-H23 | 1.082 |

| angle | value (degrees) |
| --- | --- |
| C1-C2-C3 | 179.8 |
| C2-C3-C4 | 120.0 |
| C2-C3-C12 | 120.2 |
| C4-C3-C12 | 119.9 |
| C3-C4-C5 | 118.5 |
| C4-C5-Br6 | 119.0 |
| C4-C5-C7 | 121.9 |
| Br6-C5-C7 | 119.1 |
| C5-C7-C8 | 119.8 |
| C7-C8-C9 | 120.5 |
| C7-C8-C12 | 118.8 |
| C9-C8-C12 | 120.7 |
| C8-C9-C10 | 111.2 |
| C8-C9-C11 | 111.4 |